# Bond dissociation enthalpy by substituent, computed (gas phase, 298.15 K, from a machine-learned potential, ±0.5 kcal/mol)

substituent	molecule	product	bond dissociation enthalpy (kcal/mol)
isopropyl	CC(C)CC(O)(O)CCO	CC(C)CC([O])(O)CCO + [H]	105.6
H	CC(O)(O)CCO	CC([O])(O)CCO + [H]	107.9
4-chlorophenyl	OCCC(O)(O)Cc1ccc(Cl)cc1	[O]C(O)(CCO)Cc1ccc(Cl)cc1 + [H]	108.2
methoxy	COCC(O)(O)CCO	COCC([O])(O)CCO + [H]	108.6
cyano	N#CCC(O)(O)CCO	N#CCC([O])(O)CCO + [H]	109.4
propargyl	C#CCCC(O)(O)CCO	C#CCCC([O])(O)CCO + [H]	109.6